Reaction enthalpies from bond strengths, computed (gas phase, 298.15 K, bond dissociation enthalpies in kJ/mol, from a machine-learned potential, ±2 kJ/mol)

C#CC(O)C(=O)OC[N+](=O)[O-] + hydrogen, [H][H] -> O=[N+]([O-])CO + C#CC(O)C=O
Broken: O-C in C#CC(O)C(=O)OC[N+](=O)[O-] 413, H-H in hydrogen, [H][H] 435
Formed: O-H in O=[N+]([O-])CO 453, C-H in C#CC(O)C=O 386
ΔH = 848 - 839 = 9 kJ/mol

C=Cc1cc(C(F)(F)F)ccn1 + hydrogen peroxide, OO -> C=C(O)c1cc(C(F)(F)F)ccn1 + water, O
Broken: C-H in C=Cc1cc(C(F)(F)F)ccn1 445, O-O in hydrogen peroxide, OO 210
Formed: C-O in C=C(O)c1cc(C(F)(F)F)ccn1 457, H-O in water, O 496
ΔH = 655 - 953 = -298 kJ/mol